**Electron affinities of radicals (computed, gas phase, 298.15 K, machine-learned potential, ±0.8 kcal/mol)**

| radical | anion | electron affinity (kcal/mol) |
| --- | --- | --- |
| CC(C)C12CC[N]C1CC(CCCc1snc3c1NCC3)SC2 | CC(C)C12CC[N-]C1CC(CCCc1snc3c1NCC3)SC2 | 25.2 |
| CC(C)C12CCNC1CC(CCCc1snc3c1[N]CC3)SC2 | CC(C)C12CCNC1CC(CCCc1snc3c1[N-]CC3)SC2 | 39.6 |
| CC(C)C12CCOCC1CCCC(CC1=C([Si](C)(C)C)[N]N=N1)C2 | CC(C)C12CCOCC1CCCC(Cc1nn[n-]c1[Si](C)(C)C)C2 | 80.5 |